## Bonds broken and formed (calculated, gas phase, 298.15 K, bond dissociation enthalpies in kcal/mol, machine-learned potential, ±0.4 kcal/mol)

C=CC=[N+](C)[O-] + methane, C -> CC=CC=[N+](C)[O-] + hydrogen, [H][H]; broken C-H in C=CC=[N+](C)[O-] 111.3, C-H in methane, C 104.7; formed C-C in CC=CC=[N+](C)[O-] 102.3, H-H in hydrogen, [H][H] 104.1; ΔH 216.0 - 206.4 = 9.6 kcal/mol